# Computed proton affinities (isolated molecules, 298.15 K, machine-learned potential, ±1.9 kJ/mol)

## C=CCC(N)[N+](=O)[O-]

ion formed                 atom  proton affinity (kJ/mol)
C=CCC([NH3+])[N+](=O)[O-]  N     850

## C=CCCC(N)C#N

ion formed         atom  proton affinity (kJ/mol)
C=CCCC([NH3+])C#N  N     873
C=CCCC(N)C#[NH+]   N     804

## C=CCCC(N)SC

ion formed        atom  proton affinity (kJ/mol)
C=CCCC([NH3+])SC  N     924

## CC#CC(C)N

ion formed      atom  proton affinity (kJ/mol)
CC#CC(C)[NH3+]  N     921

## CC#CC(N)COC(F)(F)F

ion formed               atom  proton affinity (kJ/mol)
CC#CC([NH3+])COC(F)(F)F  N     904

## CC#CC(N)CSC

ion formed        atom  proton affinity (kJ/mol)
CC#CC([NH3+])CSC  N     940
CC#CC(N)C[SH+]C   S     869